## Conformers (calculated, gas phase, atoms numbered as in the SMILES, hydrogens last, from a machine-learned potential, ±0.1 kcal/mol)

### CS(=O)(=O)[C@@H](N)Cc1ccc(C#N)cc1

conformer,shape,energy above the lowest (kcal/mol)
1,C1-S2-C5-N6 156°; S2-C5-N6-H20 -51°; S2-C5-C7-C8 64°; C5-C7-C8-C9 71°,0.00
2,C1-S2-C5-N6 60°; S2-C5-N6-H20 -175°; S2-C5-C7-C8 176°; C5-C7-C8-C9 -82°,0.46
3,C1-S2-C5-N6 -48°; S2-C5-N6-H20 68°; S2-C5-C7-C8 -69°; C5-C7-C8-C9 101°,1.18
4,C1-S2-C5-N6 173°; S2-C5-N6-H20 58°; S2-C5-C7-C8 169°; C5-C7-C8-C9 85°,1.32

### OCC[C@@H]1C=CCC[C@H]1c1ccco1

conformer,shape,energy above the lowest (kcal/mol)
1,H15-O1-C2-C3 48°; O1-C2-C3-C4 73°; C2-C3-C4-C5 64°; C8-C9-C10-C11 -113°,0.00
2,H15-O1-C2-C3 39°; O1-C2-C3-C4 66°; C2-C3-C4-C5 60°; C8-C9-C10-C11 31°,0.03
3,H15-O1-C2-C3 -57°; O1-C2-C3-C4 -60°; C2-C3-C4-C5 -72°; C8-C9-C10-C11 -115°,0.14
4,H15-O1-C2-C3 -179°; O1-C2-C3-C4 180°; C2-C3-C4-C5 -72°; C8-C9-C10-C11 -116°,0.81
5,H15-O1-C2-C3 -157°; O1-C2-C3-C4 62°; C2-C3-C4-C5 -169°; C8-C9-C10-C11 77°,0.98

### C=CC[C@@H](C)OC(=O)Cc1ccccc1

conformer,shape,energy above the lowest (kcal/mol)
1,C1-C2-C3-C4 114°; C2-C3-C4-C5 178°; C3-C4-O6-C7 98°; C4-O6-C7-O8 5°; O6-C7-C9-C10 80°,0.00
2,C1-C2-C3-C4 121°; C2-C3-C4-C5 177°; C3-C4-O6-C7 154°; C4-O6-C7-O8 3°; O6-C7-C9-C10 84°,0.88
3,C1-C2-C3-C4 -119°; C2-C3-C4-C5 179°; C3-C4-O6-C7 159°; C4-O6-C7-O8 -3°; O6-C7-C9-C10 -79°,1.01
4,C1-C2-C3-C4 106°; C2-C3-C4-C5 64°; C3-C4-O6-C7 79°; C4-O6-C7-O8 4°; O6-C7-C9-C10 82°,1.24
5,C1-C2-C3-C4 122°; C2-C3-C4-C5 -58°; C3-C4-O6-C7 84°; C4-O6-C7-O8 -2°; O6-C7-C9-C10 -82°,1.45

### FC(F)N(C[C@@H]1CS[C@@H]2CCN[C@H]2C1)c1ccc(Cl)cc1

conformer,shape,energy above the lowest (kcal/mol)
1,F1-C2-N4-C5 -139°; C2-N4-C5-C6 -110°; N4-C5-C6-C7 174°; C2-N4-C15-C16 15°; C5 on C6 axial; C10 on C9 equatorial; N12 on C13 equatorial,0.00
2,F1-C2-N4-C5 -56°; C2-N4-C5-C6 101°; N4-C5-C6-C7 172°; C2-N4-C15-C16 100°; C5 on C6 axial; C10 on C9 equatorial; N12 on C13 equatorial,0.40
3,F1-C2-N4-C5 -65°; C2-N4-C5-C6 145°; N4-C5-C6-C7 -65°; C2-N4-C15-C16 124°,2.95
4,F1-C2-N4-C5 -45°; C2-N4-C5-C6 114°; N4-C5-C6-C7 -65°; C2-N4-C15-C16 4°,3.93
5,F1-C2-N4-C5 73°; C2-N4-C5-C6 161°; N4-C5-C6-C7 -65°; C2-N4-C15-C16 81°,3.93

### FC(F)N(C[C@@H]1CS[C@H]2CCN[C@@H]2C1)c1ccc(Cl)cc1

conformer,shape,energy above the lowest (kcal/mol)
1,F1-C2-N4-C5 -63°; C2-N4-C5-C6 149°; N4-C5-C6-C7 -64°; C2-N4-C15-C16 60°; C5 on C6 equatorial; C10 on C9 equatorial; N12 on C13 equatorial,0.00
2,F1-C2-N4-C5 42°; C2-N4-C5-C6 68°; N4-C5-C6-C7 -179°; C2-N4-C15-C16 153°; C5 on C6 equatorial; C10 on C9 equatorial; N12 on C13 equatorial,0.58
3,F1-C2-N4-C5 -46°; C2-N4-C5-C6 113°; N4-C5-C6-C7 -63°; C2-N4-C15-C16 5°; C5 on C6 equatorial; C10 on C9 equatorial; N12 on C13 equatorial,0.64
4,F1-C2-N4-C5 -50°; C2-N4-C5-C6 91°; N4-C5-C6-C7 -177°; C2-N4-C15-C16 -164°; C5 on C6 equatorial; C10 on C9 equatorial; N12 on C13 equatorial,0.71
5,F1-C2-N4-C5 74°; C2-N4-C5-C6 163°; N4-C5-C6-C7 -59°; C2-N4-C15-C16 91°; C5 on C6 equatorial; C10 on C9 equatorial; N12 on C13 equatorial,0.84

### COC/N=C/CF

conformer,shape,energy above the lowest (kcal/mol)
1,C1-O2-C3-N4 179°; O2-C3-N4-C5 0°; N4-C5-C6-F7 140°,0.00
2,C1-O2-C3-N4 70°; O2-C3-N4-C5 132°; N4-C5-C6-F7 144°,0.98
3,C1-O2-C3-N4 -69°; O2-C3-N4-C5 -128°; N4-C5-C6-F7 140°,1.07